Calculated conformers of OB(O)c1ccnc(CN[C@@H]2CCCC[C@H]3NCC[C@H]32)c1 (gas phase, atoms numbered as in the SMILES, hydrogens last, ±0.1 kcal/mol):

conformer  shape                                                                                          relative energy (kcal/mol)
1          H22-O1-B2-O3 1°; O1-B2-O3-H23 0°; O1-B2-C4-C5 -180°; N7-C8-C9-N10 111°; C8-C9-N10-C11 -55°     0.00
2          H22-O1-B2-O3 0°; O1-B2-O3-H23 0°; O1-B2-C4-C5 -1°; N7-C8-C9-N10 99°; C8-C9-N10-C11 -57°        0.03
3          H22-O1-B2-O3 176°; O1-B2-O3-H23 177°; O1-B2-C4-C5 -29°; N7-C8-C9-N10 162°; C8-C9-N10-C11 180°  0.73
4          H22-O1-B2-O3 175°; O1-B2-O3-H23 176°; O1-B2-C4-C5 150°; N7-C8-C9-N10 113°; C8-C9-N10-C11 -53°  1.12
5          H22-O1-B2-O3 0°; O1-B2-O3-H23 0°; O1-B2-C4-C5 -179°; N7-C8-C9-N10 56°; C8-C9-N10-C11 55°       1.24